Electron affinities of radicals (computed, isolated molecules, 298.15 K, ±0.5 kcal/mol):

| radical | anion | electron affinity (kcal/mol) |
| --- | --- | --- |
| C[C](CCCO)C(=O)O | C[C-](CCCO)C(=O)O | 38.6 |
| CC(CCCO)C([O])=O | CC(CCCO)C(=O)[O-] | 89.5 |